Bond dissociation enthalpies (calculated, gas phase, 298.15 K, from a machine-learned potential, ±2 kJ/mol)

CC(C=O)Cc1ccccc1:

bond,radicals formed,bond dissociation enthalpy (kJ/mol)
C-H,CC(C=O)Cc1cc[c]cc1 + [H] (hydrogen atom),472.6
C-H,CC(C=O)Cc1c[c]ccc1 + [H] (hydrogen atom),470.8
C-H,CC(C=O)Cc1[c]cccc1 + [H] (hydrogen atom),469.9
C-C,[CH2]C(C)C=O + [c]1ccccc1 (phenyl radical),431.7
C-H,[CH2]C(C=O)Cc1ccccc1 + [H] (hydrogen atom),427.0
C-H,CC([CH]c1ccccc1)C=O + [H] (hydrogen atom),374.4
C-H,CC([C]=O)Cc1ccccc1 + [H] (hydrogen atom),372.8
C-H,C[C](C=O)Cc1ccccc1 + [H] (hydrogen atom),359.0
C-C,C[CH]Cc1ccccc1 + [CH]=O (formyl radical),345.8
C-C,[CH3] (methyl radical) + O=C[CH]Cc1ccccc1,334.3
C-C,C[CH]C=O + [CH2]c1ccccc1 (benzyl radical),280.0

N#CC1CCN(N)C(=O)C1:

bond,radicals formed,bond dissociation enthalpy (kJ/mol)
C-C,[C]#N + NN1CC[CH]CC1=O,494.3
C-H,N#CC1[CH]CN(N)C(=O)C1 + [H] (hydrogen atom),422.2
C-H,N#CC1[CH]C(=O)N(N)CC1 + [H] (hydrogen atom),401.3
C-H,N#CC1C[CH]N(N)C(=O)C1 + [H] (hydrogen atom),383.0
C-H,N#C[C]1CCN(N)C(=O)C1 + [H] (hydrogen atom),379.0
N-H,N#CC1CCN([NH])C(=O)C1 + [H] (hydrogen atom),350.2
N-N,N#CC1CC[N]C(=O)C1 + [NH2] (amino radical),319.7

CC(=O)CNS(=O)(=O)c1cccc(NC(C)=O)c1:

bond,radicals formed,bond dissociation enthalpy (kJ/mol)
C-H,CC(=O)CNS(=O)(=O)c1[c]ccc(NC(C)=O)c1 + [H] (hydrogen atom),483.2
C-H,CC(=O)CNS(=O)(=O)c1cc[c]c(NC(C)=O)c1 + [H] (hydrogen atom),474.8
C-H,CC(=O)CNS(=O)(=O)c1[c]c(NC(C)=O)ccc1 + [H] (hydrogen atom),474.8
C-H,CC(=O)CNS(=O)(=O)c1c[c]cc(NC(C)=O)c1 + [H] (hydrogen atom),474.1
C-N,CC(=O)CNS(=O)(=O)c1c[c]ccc1 + CC([NH])=O,469.5
N-H,CC(=O)C[N]S(=O)(=O)c1cccc(NC(C)=O)c1 + [H] (hydrogen atom),448.6
C-H,[CH2]C(=O)CNS(=O)(=O)c1cccc(NC(C)=O)c1 + [H] (hydrogen atom),413.5
C-H,[CH2]C(=O)Nc1cccc(S(=O)(=O)NCC(C)=O)c1 + [H] (hydrogen atom),410.3
N-H,CC(=O)CNS(=O)(=O)c1cccc([N]C(C)=O)c1 + [H] (hydrogen atom),403.7
C-C,CC(=O)CNS(=O)(=O)c1cccc(N[C]=O)c1 + [CH3] (methyl radical),374.2
C-C,[CH3] (methyl radical) + CC(=O)Nc1cccc(S(=O)(=O)NC[C]=O)c1,371.8
C-S,CC(=O)CN[S](=O)=O + CC(=O)Nc1c[c]ccc1,367.8
C-N,[CH2]C(C)=O + CC(=O)Nc1cccc(S([NH])(=O)=O)c1,363.6
C-N,CC(=O)CNS(=O)(=O)c1cccc([NH])c1 + C[C]=O (acetyl radical),357.8
C-H,CC(=O)[CH]NS(=O)(=O)c1cccc(NC(C)=O)c1 + [H] (hydrogen atom),352.9
C-C,C[C]=O (acetyl radical) + [CH2]NS(=O)(=O)c1cccc(NC(C)=O)c1,342.7
N-S,CC(=O)C[NH] + CC(=O)Nc1cccc([S](=O)=O)c1,322.2

CC(=O)OCc1cccc(CC(=O)O)c1:

bond,radicals formed,bond dissociation enthalpy (kJ/mol)
C-H,CC(=O)OCc1[c]c(CC(=O)O)ccc1 + [H] (hydrogen atom),473.5
C-H,CC(=O)OCc1[c]ccc(CC(=O)O)c1 + [H] (hydrogen atom),472.5
C-H,CC(=O)OCc1c[c]cc(CC(=O)O)c1 + [H] (hydrogen atom),471.9
C-H,CC(=O)OCc1cc[c]c(CC(=O)O)c1 + [H] (hydrogen atom),471.6
O-H,CC(=O)OCc1cccc(CC([O])=O)c1 + [H] (hydrogen atom),455.5
C-O,CC(=O)OCc1cccc(C[C]=O)c1 + [OH] (hydroxyl radical),454.3
C-C,[CH2]OC(C)=O + O=C(O)Cc1c[c]ccc1,426.2
C-O,C[C]=O (acetyl radical) + [O]Cc1cccc(CC(=O)O)c1,418.6
C-H,[CH2]C(=O)OCc1cccc(CC(=O)O)c1 + [H] (hydrogen atom),411.8
C-C,CC(=O)OCc1c[c]ccc1 + [CH2]C(=O)O,410.0
C-C,[CH3] (methyl radical) + O=[C]OCc1cccc(CC(=O)O)c1,393.8
C-H,CC(=O)O[CH]c1cccc(CC(=O)O)c1 + [H] (hydrogen atom),360.3
C-H,CC(=O)OCc1cccc([CH]C(=O)O)c1 + [H] (hydrogen atom),350.9
C-C,[CH2]c1cccc(COC(C)=O)c1 + O=[C]O,332.7
C-O,CC([O])=O + [CH2]c1cccc(CC(=O)O)c1,318.1